Calculated geometry of C[C@@]1(Cl)C[C@H]2C[C@@H]([C@H](/C=N/O)C(=O)n3cnnn3)CC[C@]2(CO)O1, C14H20ClN5O4 (isolated molecules, Å, at the energy minimum)

44
C[C@@]1(Cl)C[C@H]2C[C@@H]([C@H](/C=N/O)C(=O)n3cnnn3)CC[C@]2(CO)O1
H -4.7239 -2.8637 -1.6506
C -0.6319 1.5457 0.3095
H 2.7559 2.8398 -0.9630
H -1.1190 3.0204 -1.2217
O -4.3545 -2.7660 -0.7701
H -0.5475 -2.3376 -1.0604
C -1.1318 2.9074 -0.1368
H -0.9244 0.1340 -1.3143
H -2.1199 3.1650 0.2327
O 2.6881 2.0100 -1.4457
C 1.5731 0.6593 0.9773
H 1.3397 0.8748 2.0212
N -2.9907 -2.6105 -1.0263
H 1.4850 -1.4609 1.3037
C -0.0484 3.8006 0.4815
N 2.2447 -4.6548 -1.3237
H -2.2259 0.1577 -0.1392
H 1.2954 0.5874 -1.7287
C -0.8595 -2.2662 -0.0205
Cl -0.5362 4.1590 2.2108
C -0.4563 -0.8875 0.5489
H -0.7844 1.5136 1.3938
C 1.5959 -5.0847 0.6617
C 0.8683 1.6826 0.1106
H -2.8338 -2.5007 1.0279
C -0.1932 -3.3487 0.7945
H 1.4597 -5.4845 1.6490
C 1.3400 1.6035 -1.3452
O 1.1362 3.0465 0.5179
O -0.4748 -3.6267 1.9284
H -0.7077 5.7288 -0.1786
C -2.3407 -2.4771 0.0593
N 1.2952 -3.8275 -1.1051
H 0.9942 5.6594 0.3052
H 2.6535 0.7142 0.8512
C 0.1948 5.1226 -0.1993
H -0.8298 -0.8366 1.5776
N 0.8530 -4.0717 0.1568
C -1.1434 0.2340 -0.2476
H 0.4833 4.9390 -1.2346
H 1.4843 -1.0183 -0.3856
H 0.6998 2.2258 -1.9780
C 1.0757 -0.7427 0.5894
N 2.4622 -5.4646 -0.2338

Rotational constants (GHz): 0.351, 0.119, 0.103